# Proton affinities, calculated (gas phase, 298.15 K, from a machine-learned potential, ±2 kJ/mol)

## C=CCNC=CC

ion formed,atom,proton affinity (kJ/mol)
C=CC[NH2+]C=CC,N,921

## C=CCNC=CC#CC

ion formed,atom,proton affinity (kJ/mol)
C=CC[NH2+]C=CC#CC,N,916

## C=CCNC=CC(=C)C

ion formed,atom,proton affinity (kJ/mol)
C=CC[NH2+]C=CC(=C)C,N,915

## C=CCNC=CC(=O)O

ion formed,atom,proton affinity (kJ/mol)
C=CCNC=CC(O)=[OH+],O,891
C=CC[NH2+]C=CC(=O)O,N,880